Geometry and vibrations (computed, gas phase, Å, at the energy minimum)

**C#C[C@@]1(/C=N/O)C[C@@H]2CNCC[C@]2(C(F)(F)F)C[C@H]1CC, C15H21F3N2O**

42
C#C[C@@]1(/C=N/O)C[C@@H]2CNCC[C@]2(C(F)(F)F)C[C@H]1CC
C 1.4711 0.0502 0.1711
H 1.7068 -0.7726 2.9208
H 0.1603 -1.5693 3.0035
H -0.0524 -0.2415 -2.1742
H -1.2591 3.0794 -0.8499
H 3.3790 0.0297 1.3569
H -3.1554 0.2086 0.7134
C -1.4486 -0.2566 -0.5306
N -1.8896 2.5586 -1.4462
C 2.4441 -1.8284 -1.4680
C -2.8949 1.8865 -0.6339
H 1.4190 1.5175 -1.4093
C -0.4566 0.4834 -1.4638
N 2.7330 1.9404 0.9831
C 2.6357 0.6759 0.8967
H -0.3172 -2.0373 -0.0532
F -3.1348 -0.5862 -2.2205
H 3.8442 3.2534 1.6984
O 3.8637 2.2946 1.7323
H -3.3654 2.6256 0.0142
H 1.8988 -3.2507 2.8368
C 1.6520 -2.6825 1.9409
C 0.4441 -0.4866 1.2044
H 2.5700 -2.5298 1.3779
C -0.7066 -1.1654 0.4748
H -3.6676 1.5139 -1.3044
C -2.3259 -1.2056 -1.3486
H 0.3979 1.8815 -0.0345
C -2.3400 0.7469 0.2256
H 0.9916 -3.2966 1.3302
C 0.7241 1.0759 -0.6938
H -1.8244 1.1917 -2.9933
H -0.3743 2.1589 -2.8103
C -1.1392 1.6110 -2.2582
H -1.4266 -1.5294 1.2104
H -1.7375 1.1855 1.0233
H 2.8272 -2.5675 -2.1276
F -3.1242 -1.9381 -0.5547
C 2.0053 -1.0061 -0.7031
F -1.5967 -2.0739 -2.0644
C 0.9991 -1.3623 2.3342
H 0.0698 0.4176 1.6937

Frequencies (harmonic, cm-1): 39, 60, 66, 73, 83, 103, 131, 146, 158, 177, 197, 209, 219, 250, 264, 287, 300, 304, 318, 335, 364, 382, 393, 400, 423, 433, 464, 473, 500, 511, 531, 581, 592, 634, 644, 652, 660, 669, 708, 736, 771, 793, 796, 830, 864, 896, 903, 937, 948, 955, 969, 974, 997, 1020, 1035, 1060, 1068, 1084, 1106, 1121, 1137, 1157, 1162, 1170, 1182, 1203, 1212, 1221, 1233, 1247, 1273, 1285, 1290, 1306, 1331, 1336, 1342, 1353, 1365, 1373, 1374, 1384, 1397, 1405, 1411, 1430, 1431, 1437, 1483, 1491, 1494, 1498, 1499, 1505, 1510, 1510, 1513, 1696, 2165, 3021, 3033, 3042, 3045, 3048, 3050, 3054, 3060, 3062, 3065, 3083, 3097, 3100, 3108, 3112, 3117, 3126, 3133, 3457, 3519, 3842
Zero-point energy: 219.5 kcal/mol
Entropy at 298.15 K (vibrations below 60 cm^-1 counted as 60): 603.9 J/(mol K)
Rotational constants (GHz): 0.462, 0.242, 0.201

**Clc1nc(Oc2ccccc2)n[nH]1, C8H6ClN3O**

19
Clc1nc(Oc2ccccc2)n[nH]1
Cl 0.3227 -2.9847 -4.5414
C -1.2482 1.5971 2.1460
C -0.0755 -0.5759 -1.7186
N 0.2119 -1.6194 -0.9650
C 1.0988 1.0658 2.0891
O -0.3554 0.6454 -1.2564
H 0.0565 1.7316 3.8440
H -2.1225 1.9289 2.6872
C -1.3554 1.2821 0.7953
H 0.6188 -3.5255 -1.6581
C 1.0059 0.7556 0.7385
C 0.1874 -2.0608 -3.1275
N 0.3817 -2.5846 -1.9131
C -0.2266 0.8647 0.1120
H -2.2934 1.3631 0.2664
C -0.0245 1.4864 2.7950
H 1.8697 0.4313 0.1777
H 2.0529 0.9838 2.5896
N -0.1049 -0.7850 -3.0606

Frequencies (harmonic, cm-1): 18, 30, 81, 182, 211, 252, 338, 382, 417, 418, 477, 496, 521, 622, 645, 687, 700, 733, 754, 804, 840, 870, 925, 981, 1002, 1019, 1022, 1042, 1047, 1094, 1168, 1172, 1183, 1250, 1260, 1320, 1348, 1381, 1478, 1490, 1531, 1534, 1575, 1646, 1650, 3187, 3196, 3207, 3215, 3218, 3682
Zero-point energy: 84.8 kcal/mol
Entropy at 298.15 K (vibrations below 60 cm^-1 counted as 60): 425.3 J/(mol K)
Rotational constants (GHz): 2.953, 0.302, 0.290

**OCCC(=S)OCOc1ccccc1, C10H12O3S**

26
OCCC(=S)OCOc1ccccc1
C -0.3055 -1.4402 2.1733
H -0.0612 2.1778 -3.9860
O 0.7981 1.7249 1.1575
C -0.0341 -2.7461 0.0716
C 1.2177 2.7510 -0.8990
H -1.0454 0.9924 1.7295
O 0.4180 -0.4544 1.6543
C 0.0213 0.8974 1.9366
C 0.5120 1.7835 -0.1897
H -1.2997 0.4560 -2.7032
H 1.9185 3.3783 -0.3676
C 1.0094 2.8904 -2.2623
H 1.1851 -2.9171 1.8283
S -1.5184 -1.2573 3.2481
C 0.1321 -2.7528 1.5887
C -0.3969 0.9514 -0.8334
H -0.4543 -3.5468 2.0454
H -1.9782 -2.9053 0.1019
H 1.5593 3.6431 -2.8093
H -0.9313 0.1712 -0.3126
H 0.2032 -3.7365 -0.3230
O -1.3330 -2.3358 -0.3234
C 0.0980 2.0700 -2.9231
H 0.6467 -2.0256 -0.3752
C -0.5971 1.1083 -2.2043
H 0.2355 1.1221 2.9768

Frequencies (harmonic, cm-1): 32, 35, 60, 64, 102, 154, 194, 216, 233, 284, 302, 330, 399, 422, 437, 498, 522, 545, 588, 620, 636, 705, 768, 788, 801, 844, 875, 916, 954, 978, 985, 1001, 1016, 1045, 1061, 1098, 1104, 1141, 1150, 1159, 1171, 1201, 1228, 1254, 1268, 1292, 1315, 1338, 1362, 1379, 1390, 1428, 1438, 1476, 1492, 1519, 1521, 1534, 1640, 1652, 3037, 3054, 3061, 3114, 3132, 3152, 3186, 3194, 3206, 3213, 3219, 3829
Zero-point energy: 130.6 kcal/mol
Entropy at 298.15 K (vibrations below 60 cm^-1 counted as 60): 488.4 J/(mol K)
Rotational constants (GHz): 1.076, 0.370, 0.307

**FC(F)(F)Oc1nccnc1/N=C/c1cncc2c[nH]cc12, C13H8F3N5O**

30
FC(F)(F)Oc1nccnc1/N=C/c1cncc2c[nH]cc12
H 2.0861 1.2350 -0.4921
H 3.7671 -0.2887 -1.1437
C 2.9143 -3.4187 -1.1277
N 0.1876 0.6584 0.1257
H 3.3729 -4.3748 -1.3537
F -4.3074 0.2674 0.3978
C 0.5870 -4.3093 -0.4760
C 1.3763 0.4270 -0.3078
H 0.5965 -5.3794 -0.5719
F -4.2519 2.2944 -0.3039
C 0.3028 4.1781 0.7983
H -1.3975 5.4485 1.1710
C -3.7334 1.4489 0.5728
H 1.0488 4.9516 0.9138
C -0.1585 1.9844 0.3856
C 0.9912 -2.0706 -0.4012
O -2.4008 1.2497 0.3885
N 3.6664 -2.3542 -1.2783
H -1.3936 -4.0788 0.1571
H -1.0892 -1.6004 0.2838
C -1.0421 4.4546 0.9421
C -0.3182 -2.2848 -0.0133
C 3.1091 -1.1370 -1.0011
N -0.5214 -3.6373 -0.0713
N -1.9710 3.4946 0.8103
F -4.0237 1.8726 1.7937
C -1.5284 2.2968 0.5432
C 1.5682 -3.3503 -0.6957
N 0.7430 2.9451 0.5215
C 1.8198 -0.9230 -0.5677

Frequencies (harmonic, cm-1): 10, 31, 39, 50, 76, 112, 124, 168, 183, 202, 211, 222, 300, 326, 345, 362, 430, 437, 499, 526, 540, 556, 558, 586, 600, 611, 614, 627, 630, 657, 659, 697, 703, 762, 771, 803, 812, 842, 867, 885, 906, 910, 920, 959, 962, 976, 1015, 1077, 1106, 1108, 1129, 1161, 1182, 1212, 1239, 1246, 1253, 1271, 1278, 1310, 1314, 1326, 1370, 1381, 1396, 1442, 1451, 1483, 1490, 1498, 1540, 1574, 1594, 1626, 1636, 1665, 3083, 3156, 3171, 3192, 3211, 3278, 3300, 3668
Zero-point energy: 129.4 kcal/mol
Entropy at 298.15 K (vibrations below 60 cm^-1 counted as 60): 557.4 J/(mol K)
Rotational constants (GHz): 0.483, 0.163, 0.125

**C[Si](C)(C)/C=C/C(=O)C[N+](=O)[O-], C7H13NO3Si**

25
C[Si](C)(C)/C=C/C(=O)C[N+](=O)[O-]
H 0.4112 2.6878 -1.1241
H 3.0698 0.1119 1.0172
Si 0.8122 1.0978 0.7329
H 0.7311 1.8612 3.0710
H -0.7676 1.0413 2.6447
C 0.1583 2.6513 -0.0637
H -0.9269 2.7108 0.0228
C 0.0672 -0.3645 -0.1747
C -0.7013 -1.2996 0.4066
H 3.1370 1.8745 1.0354
H 0.5840 3.5363 0.4117
N -1.8992 -1.3033 -2.4049
O -1.3057 -0.7053 -3.2894
H 0.6844 0.1019 3.0034
H 0.2581 -0.4531 -1.2430
C 0.3162 1.0113 2.5268
O -2.9943 -1.0074 -1.9581
C -1.2484 -2.5113 -1.8168
H -1.8325 -3.3671 -2.1399
O -1.7460 -3.4056 0.3147
H -0.2387 -2.5546 -2.2123
H 2.9645 1.0170 -0.4937
C 2.6675 1.0143 0.5559
C -1.2800 -2.4652 -0.2904
H -0.9208 -1.2806 1.4679

Frequencies (harmonic, cm-1): 22, 42, 48, 74, 91, 127, 149, 152, 169, 177, 185, 192, 199, 241, 286, 305, 419, 461, 510, 565, 625, 629, 681, 705, 706, 736, 744, 775, 786, 829, 864, 869, 879, 896, 948, 999, 1033, 1192, 1239, 1290, 1291, 1292, 1299, 1322, 1332, 1406, 1458, 1460, 1461, 1467, 1470, 1471, 1478, 1613, 1632, 1744, 3029, 3029, 3030, 3110, 3111, 3112, 3114, 3115, 3115, 3116, 3118, 3168, 3184
Zero-point energy: 122.1 kcal/mol
Entropy at 298.15 K (vibrations below 60 cm^-1 counted as 60): 526.4 J/(mol K)
Rotational constants (GHz): 1.164, 0.448, 0.383

**C[Si](C)(C)/C=C\C(=O)C[N+](=O)[O-], C7H13NO3Si**

25
C[Si](C)(C)/C=C\C(=O)C[N+](=O)[O-]
H 1.4372 -2.1225 -2.8148
H -2.1725 0.2499 -0.6622
H -1.8551 0.8637 3.5300
O 0.1739 0.3803 -1.5395
C 0.5351 -0.9559 0.9906
C 1.1606 -1.2785 -0.1540
O 2.1079 0.6945 -4.0122
H 1.8712 -2.0980 -0.1919
H 0.8874 2.2215 1.6685
H -0.2055 0.3038 3.7883
C 0.9273 -0.5582 -1.4220
Si -0.7459 0.3903 1.3639
O 0.4742 -0.6546 -4.5004
H 0.8062 -1.5786 1.8413
H -3.0857 0.7999 0.7466
C -2.3176 0.1031 0.4056
H 2.7858 -1.0140 -2.4174
H -0.7509 2.8393 1.4841
H 0.1505 2.3034 0.0620
C -1.1024 0.1535 3.1850
H -2.6935 -0.9075 0.5706
C -0.0423 2.0967 1.1120
C 1.7188 -1.0929 -2.6089
N 1.4136 -0.2886 -3.8143
H -1.4780 -0.8507 3.3892

Frequencies (harmonic, cm-1): 21, 44, 63, 68, 97, 131, 132, 149, 168, 182, 196, 208, 215, 223, 275, 336, 450, 464, 553, 582, 602, 669, 686, 700, 701, 710, 717, 766, 792, 814, 872, 872, 877, 926, 964, 999, 1019, 1113, 1203, 1211, 1287, 1288, 1296, 1348, 1408, 1413, 1451, 1455, 1462, 1465, 1466, 1475, 1483, 1622, 1624, 1766, 3025, 3033, 3033, 3094, 3106, 3107, 3107, 3108, 3111, 3143, 3143, 3144, 3163
Zero-point energy: 122.1 kcal/mol
Entropy at 298.15 K (vibrations below 60 cm^-1 counted as 60): 524.1 J/(mol K)
Rotational constants (GHz): 1.791, 0.369, 0.359